Isomers (computed, isolated molecules, 298.15 K):

**C11H20N2O2 (±0.011 eV)**

isomer                                   enthalpy above the lowest of these (eV)
NC[C@@H]1CC[C@H](CC(=O)[C@@H]2CCNC2)O1   0.000
NC[C@@H]1CC[C@@H](CC(=O)[C@H]2CCNC2)O1   0.041
NC[C@@H]1CC[C@H](CC(=O)[C@H]2CCNC2)O1    0.059
NC[C@@H]1CC[C@@H](CC(=O)[C@@H]2CCNC2)O1  0.064

**C13H18FN5O3S (±0.04 eV)**

isomer                                                     enthalpy above the lowest of these (eV)
O=S(=O)(Nc1cnc2[nH]cnc2c1)[C@@H]1C[C@@H](NO)CCC[C@H]1F     0.000
C#Cc1[nH]nnc1C(=O)O[C@@H]1C[C@H](NN)[C@@H](F)C[C@]1(CO)SC  2.034